## Bonds broken and formed (calculated, gas phase, 298.15 K, bond dissociation enthalpies in kJ/mol, ±2 kJ/mol)

CC(=O)c1ccc(N)cn1 + S (hydrogen sulfide) -> NS + CC(=O)c1ccccn1 (2-acetylpyridine); broken N-C in CC(=O)c1ccc(N)cn1 443.2, S-H in S (hydrogen sulfide) 380.5; formed N-S in NS 278.6, C-H in CC(=O)c1ccccn1 (2-acetylpyridine) 475.1; ΔH 823.7 - 753.7 = 70.0 kJ/mol